# Bond strengths (calculated, isolated molecules, 298.15 K, ±2 kJ/mol)

## CC(=O)Nc1cc(C#N)on1

| bond | radicals formed | bond dissociation enthalpy (kJ/mol) |
| --- | --- | --- |
| C-N | C[C]=O + N#Cc1cc([NH])no1 | 369.0 |
| C-C | [CH3] + N#Cc1cc(N[C]=O)no1 | 379.8 |
| C-H | [CH2]C(=O)Nc1cc(C#N)on1 + [H] | 410.7 |
| N-H | CC(=O)[N]c1cc(C#N)on1 + [H] | 438.2 |
| C-N | CC([NH])=O + N#Cc1c[c]no1 | 489.7 |
| C-H | CC(=O)Nc1[c]c(C#N)on1 + [H] | 514.3 |
| C-C | CC(=O)Nc1c[c]on1 + [C]#N | 561.3 |

## OC1CNC1Cl

| bond | radicals formed | bond dissociation enthalpy (kJ/mol) |
| --- | --- | --- |
| C-Cl | OC1[CH]NC1 + [Cl] | 352.5 |
| C-H | OC1CN[C]1Cl + [H] | 400.5 |
| C-H | OC1[CH]NC1Cl + [H] | 403.2 |
| C-H | O[C]1CNC1Cl + [H] | 410.7 |
| N-H | OC1C[N]C1Cl + [H] | 415.6 |
| C-O | [OH] + ClC1[CH]CN1 | 417.0 |
| O-H | [O]C1CNC1Cl + [H] | 449.5 |

## CC(C)CS(=O)(=O)NCC(F)(F)F

| bond | radicals formed | bond dissociation enthalpy (kJ/mol) |
| --- | --- | --- |
| N-S | CC(C)C[S](=O)=O + [NH]CC(F)(F)F | 309.1 |
| C-S | [CH2]C(C)C + O=[S](=O)NCC(F)(F)F | 315.9 |
| C-C | [CH3] + C[CH]CS(=O)(=O)NCC(F)(F)F | 363.0 |
| C-N | CC(C)CS([NH])(=O)=O + [CH2]C(F)(F)F | 372.5 |
| C-C | C[CH]C + [CH2]S(=O)(=O)NCC(F)(F)F | 378.4 |
| C-C | [CH2]NS(=O)(=O)CC(C)C + F[C](F)F | 393.7 |
| C-H | C[C](C)CS(=O)(=O)NCC(F)(F)F + [H] | 395.5 |
| C-H | CC(C)CS(=O)(=O)N[CH]C(F)(F)F + [H] | 404.2 |
| C-H | CC(C)[CH]S(=O)(=O)NCC(F)(F)F + [H] | 415.4 |
| N-H | CC(C)CS(=O)(=O)[N]CC(F)(F)F + [H] | 425.4 |
| C-H | [CH2]C(C)CS(=O)(=O)NCC(F)(F)F + [H] | 427.4 |
| C-F | CC(C)CS(=O)(=O)NC[C](F)F + [F] | 536.5 |

## COC(=O)c1cc(-c2ccccc2)ccn1

| bond | radicals formed | bond dissociation enthalpy (kJ/mol) |
| --- | --- | --- |
| C-O | [CH3] + [O]C(=O)c1cc(-c2ccccc2)ccn1 | 365.5 |
| C-H | [CH2]OC(=O)c1cc(-c2ccccc2)ccn1 + [H] | 414.4 |
| C-C | CO[C]=O + [c]1cc(-c2ccccc2)ccn1 | 420.3 |
| C-O | C[O] + O=[C]c1cc(-c2ccccc2)ccn1 | 420.3 |
| C-H | COC(=O)c1cc(-c2ccccc2)c[c]n1 + [H] | 450.0 |
| C-H | COC(=O)c1cc(-c2c[c]ccc2)ccn1 + [H] | 472.1 |
| C-H | COC(=O)c1cc(-c2[c]cccc2)ccn1 + [H] | 472.4 |
| C-H | COC(=O)c1cc(-c2cc[c]cc2)ccn1 + [H] | 473.1 |
| C-H | COC(=O)c1cc(-c2ccccc2)[c]cn1 + [H] | 474.0 |
| C-H | COC(=O)c1[c]c(-c2ccccc2)ccn1 + [H] | 479.4 |
| C-C | COC(=O)c1c[c]ccn1 + [c]1ccccc1 | 494.4 |

## CCC(Br)CC(=O)O

| bond | radicals formed | bond dissociation enthalpy (kJ/mol) |
| --- | --- | --- |
| C-Br | CC[CH]CC(=O)O + [Br] | 297.2 |
| C-C | CC[CH]Br + [CH2]C(=O)O | 356.5 |
| C-C | [CH3] + [CH2]C(Br)CC(=O)O | 370.5 |
| C-C | [CH2]C + O=C(O)C[CH]Br | 375.0 |
| C-C | [CH2]C(Br)CC + O=[C]O | 377.7 |
| C-H | CCC(Br)[CH]C(=O)O + [H] | 391.5 |
| C-H | C[CH]C(Br)CC(=O)O + [H] | 402.5 |
| C-H | CC[C](Br)CC(=O)O + [H] | 410.9 |
| C-H | [CH2]CC(Br)CC(=O)O + [H] | 427.9 |
| C-O | CCC(Br)C[C]=O + [OH] | 458.0 |
| O-H | CCC(Br)CC([O])=O + [H] | 462.6 |

## O=CC(O)C(O)c1ccc([N+](=O)[O-])cc1

| bond | radicals formed | bond dissociation enthalpy (kJ/mol) |
| --- | --- | --- |
| C-C | O=C[CH]O + O=[N+]([O-])c1ccc([CH]O)cc1 | 230.2 |
| C-N | O=CC(O)C(O)c1cc[c]cc1 + O=[N+][O-] | 307.0 |
| C-H | O=CC(O)[C](O)c1ccc([N+](=O)[O-])cc1 + [H] | 338.9 |
| C-H | O=C[C](O)C(O)c1ccc([N+](=O)[O-])cc1 + [H] | 342.5 |
| C-C | [CH]=O + O=[N+]([O-])c1ccc(C(O)[CH]O)cc1 | 342.7 |
| C-O | O=CC(O)[CH]c1ccc([N+](=O)[O-])cc1 + [OH] | 357.4 |
| C-O | O=C[CH]C(O)c1ccc([N+](=O)[O-])cc1 + [OH] | 376.7 |
| C-H | O=[C]C(O)C(O)c1ccc([N+](=O)[O-])cc1 + [H] | 386.1 |
| C-C | O=CC(O)[CH]O + O=[N+]([O-])c1cc[c]cc1 | 415.3 |
| O-H | [O]C(c1ccc([N+](=O)[O-])cc1)C(O)C=O + [H] | 452.2 |
| O-H | [O]C(C=O)C(O)c1ccc([N+](=O)[O-])cc1 + [H] | 462.0 |
| C-H | O=CC(O)C(O)c1[c]cc([N+](=O)[O-])cc1 + [H] | 472.6 |
| C-H | O=CC(O)C(O)c1c[c]c([N+](=O)[O-])cc1 + [H] | 484.3 |

## CCc1ccc2ccc(Br)cc2n1

| bond | radicals formed | bond dissociation enthalpy (kJ/mol) |
| --- | --- | --- |
| C-C | [CH3] + [CH2]c1ccc2ccc(Br)cc2n1 | 329.2 |
| C-Br | CCc1ccc2cc[c]cc2n1 + [Br] | 343.2 |
| C-H | C[CH]c1ccc2ccc(Br)cc2n1 + [H] | 363.2 |
| C-C | [CH2]C + Brc1ccc2cc[c]nc2c1 | 411.6 |
| C-H | [CH2]Cc1ccc2ccc(Br)cc2n1 + [H] | 425.7 |
| C-H | CCc1c[c]c2ccc(Br)cc2n1 + [H] | 470.2 |
| C-H | CCc1ccc2[c]cc(Br)cc2n1 + [H] | 472.3 |
| C-H | CCc1[c]cc2ccc(Br)cc2n1 + [H] | 472.5 |
| C-H | CCc1ccc2c[c]c(Br)cc2n1 + [H] | 478.7 |
| C-H | CCc1ccc2ccc(Br)[c]c2n1 + [H] | 485.7 |

## CC(=O)Oc1ccc(C(C)(C)C)o1

| bond | radicals formed | bond dissociation enthalpy (kJ/mol) |
| --- | --- | --- |
| C-O | C[C]=O + CC(C)(C)c1ccc([O])o1 | 224.0 |
| C-C | C[C](C)c1ccc(OC(C)=O)o1 + [CH3] | 305.2 |
| C-C | [CH3] + CC(C)(C)c1ccc(O[C]=O)o1 | 398.1 |
| C-H | [CH2]C(=O)Oc1ccc(C(C)(C)C)o1 + [H] | 409.6 |
| C-H | [CH2]C(C)(C)c1ccc(OC(C)=O)o1 + [H] | 430.0 |
| C-O | CC([O])=O + CC(C)(C)c1cc[c]o1 | 442.9 |
| C-C | CC(=O)Oc1cc[c]o1 + C[C](C)C | 462.7 |
| C-H | CC(=O)Oc1c[c]c(C(C)(C)C)o1 + [H] | 499.9 |
| C-H | CC(=O)Oc1[c]cc(C(C)(C)C)o1 + [H] | 505.9 |